Effects of one substituent, calculated (isolated molecules, 298.15 K, from a machine-learned potential, ±2 kJ/mol)

**Bond dissociation enthalpy**

{"substituent": "formyl", "molecule": "COC(=O)CNC(=O)NCC=O", "product": "COC(=O)CNC(=O)N[CH]C=O + [H]", "bond_dissociation_enthalpy_kj_per_mol": 326}
{"substituent": "vinyl", "molecule": "C=CCNC(=O)NCC(=O)OC", "product": "C=C[CH]NC(=O)NCC(=O)OC + [H]", "bond_dissociation_enthalpy_kj_per_mol": 329}
{"substituent": "acetyl", "molecule": "COC(=O)CNC(=O)NCC(C)=O", "product": "COC(=O)CNC(=O)N[CH]C(C)=O + [H]", "bond_dissociation_enthalpy_kj_per_mol": 334}
{"substituent": "ethynyl", "molecule": "C#CCNC(=O)NCC(=O)OC", "product": "C#C[CH]NC(=O)NCC(=O)OC + [H]", "bond_dissociation_enthalpy_kj_per_mol": 343}
{"substituent": "methoxycarbonyl", "molecule": "COC(=O)CNC(=O)NCC(=O)OC", "product": "COC(=O)[CH]NC(=O)NCC(=O)OC + [H]", "bond_dissociation_enthalpy_kj_per_mol": 348}
{"substituent": "cyano", "molecule": "COC(=O)CNC(=O)NCC#N", "product": "COC(=O)CNC(=O)N[CH]C#N + [H]", "bond_dissociation_enthalpy_kj_per_mol": 353}
{"substituent": "carboxy", "molecule": "COC(=O)CNC(=O)NCC(=O)O", "product": "COC(=O)CNC(=O)N[CH]C(=O)O + [H]", "bond_dissociation_enthalpy_kj_per_mol": 355}
{"substituent": "phenyl", "molecule": "COC(=O)CNC(=O)NCc1ccccc1", "product": "COC(=O)CNC(=O)N[CH]c1ccccc1 + [H]", "bond_dissociation_enthalpy_kj_per_mol": 361}
{"substituent": "carbamoyl", "molecule": "COC(=O)CNC(=O)NCC(N)=O", "product": "COC(=O)CNC(=O)N[CH]C(N)=O + [H]", "bond_dissociation_enthalpy_kj_per_mol": 364}
{"substituent": "nitro", "molecule": "COC(=O)CNC(=O)NC[N+](=O)[O-]", "product": "COC(=O)CNC(=O)N[CH][N+](=O)[O-] + [H]", "bond_dissociation_enthalpy_kj_per_mol": 366}
{"substituent": "dimethylamino", "molecule": "COC(=O)CNC(=O)NCN(C)C", "product": "COC(=O)CNC(=O)N[CH]N(C)C + [H]", "bond_dissociation_enthalpy_kj_per_mol": 386}
{"substituent": "mercapto", "molecule": "COC(=O)CNC(=O)NCS", "product": "COC(=O)CNC(=O)N[CH]S + [H]", "bond_dissociation_enthalpy_kj_per_mol": 387}
{"substituent": "aminomethyl", "molecule": "COC(=O)CNC(=O)NCCN", "product": "COC(=O)CNC(=O)N[CH]CN + [H]", "bond_dissociation_enthalpy_kj_per_mol": 387}
{"substituent": "methylthio", "molecule": "COC(=O)CNC(=O)NCSC", "product": "COC(=O)CNC(=O)N[CH]SC + [H]", "bond_dissociation_enthalpy_kj_per_mol": 387}
{"substituent": "amino", "molecule": "COC(=O)CNC(=O)NCN", "product": "COC(=O)CNC(=O)N[CH]N + [H]", "bond_dissociation_enthalpy_kj_per_mol": 387}
{"substituent": "methylsulfonyl", "molecule": "COC(=O)CNC(=O)NCS(C)(=O)=O", "product": "COC(=O)CNC(=O)N[CH]S(C)(=O)=O + [H]", "bond_dissociation_enthalpy_kj_per_mol": 388}
{"substituent": "methyl", "molecule": "CCNC(=O)NCC(=O)OC", "product": "C[CH]NC(=O)NCC(=O)OC + [H]", "bond_dissociation_enthalpy_kj_per_mol": 391}
{"substituent": "H", "molecule": "CNC(=O)NCC(=O)OC", "product": "[CH2]NC(=O)NCC(=O)OC + [H]", "bond_dissociation_enthalpy_kj_per_mol": 392}
{"substituent": "acetamido", "molecule": "COC(=O)CNC(=O)NCNC(C)=O", "product": "COC(=O)CNC(=O)N[CH]NC(C)=O + [H]", "bond_dissociation_enthalpy_kj_per_mol": 393}
{"substituent": "ethyl", "molecule": "CCCNC(=O)NCC(=O)OC", "product": "CC[CH]NC(=O)NCC(=O)OC + [H]", "bond_dissociation_enthalpy_kj_per_mol": 393}
{"substituent": "isopropyl", "molecule": "COC(=O)CNC(=O)NCC(C)C", "product": "COC(=O)CNC(=O)N[CH]C(C)C + [H]", "bond_dissociation_enthalpy_kj_per_mol": 393}
{"substituent": "hydroxymethyl", "molecule": "COC(=O)CNC(=O)NCCO", "product": "COC(=O)CNC(=O)N[CH]CO + [H]", "bond_dissociation_enthalpy_kj_per_mol": 393}
{"substituent": "benzyl", "molecule": "COC(=O)CNC(=O)NCCc1ccccc1", "product": "COC(=O)CNC(=O)N[CH]Cc1ccccc1 + [H]", "bond_dissociation_enthalpy_kj_per_mol": 394}
{"substituent": "trifluoromethyl", "molecule": "COC(=O)CNC(=O)NCC(F)(F)F", "product": "COC(=O)CNC(=O)N[CH]C(F)(F)F + [H]", "bond_dissociation_enthalpy_kj_per_mol": 395}
{"substituent": "cyclopropyl", "molecule": "COC(=O)CNC(=O)NCC1CC1", "product": "COC(=O)CNC(=O)N[CH]C1CC1 + [H]", "bond_dissociation_enthalpy_kj_per_mol": 396}
{"substituent": "hydroxy", "molecule": "COC(=O)CNC(=O)NCO", "product": "COC(=O)CNC(=O)N[CH]O + [H]", "bond_dissociation_enthalpy_kj_per_mol": 396}
{"substituent": "tert-butyl", "molecule": "COC(=O)CNC(=O)NCC(C)(C)C", "product": "COC(=O)CNC(=O)N[CH]C(C)(C)C + [H]", "bond_dissociation_enthalpy_kj_per_mol": 397}
{"substituent": "methoxy", "molecule": "COCNC(=O)NCC(=O)OC", "product": "CO[CH]NC(=O)NCC(=O)OC + [H]", "bond_dissociation_enthalpy_kj_per_mol": 401}
{"substituent": "chloro", "molecule": "COC(=O)CNC(=O)NCCl", "product": "COC(=O)CNC(=O)N[CH]Cl + [H]", "bond_dissociation_enthalpy_kj_per_mol": 404}
{"substituent": "bromo", "molecule": "COC(=O)CNC(=O)NCBr", "product": "COC(=O)CNC(=O)N[CH]Br + [H]", "bond_dissociation_enthalpy_kj_per_mol": 405}
{"substituent": "acetoxy", "molecule": "COC(=O)CNC(=O)NCOC(C)=O", "product": "COC(=O)CNC(=O)N[CH]OC(C)=O + [H]", "bond_dissociation_enthalpy_kj_per_mol": 413}
{"substituent": "fluoro", "molecule": "COC(=O)CNC(=O)NCF", "product": "COC(=O)CNC(=O)N[CH]F + [H]", "bond_dissociation_enthalpy_kj_per_mol": 417}

{"substituent": "tert-butyl", "molecule": "CC(C)(C)C(C#N)NC(=O)c1ccccc1", "product": "CC(C)(C)C(C#N)NC(=O)c1[c]cccc1 + [H]", "bond_dissociation_enthalpy_kj_per_mol": 463}
{"substituent": "chloro", "molecule": "N#CC(Cl)NC(=O)c1ccccc1", "product": "N#CC(Cl)NC(=O)c1[c]cccc1 + [H]", "bond_dissociation_enthalpy_kj_per_mol": 463}
{"substituent": "H", "molecule": "N#CCNC(=O)c1ccccc1", "product": "N#CCNC(=O)c1[c]cccc1 + [H]", "bond_dissociation_enthalpy_kj_per_mol": 463}
{"substituent": "dimethylamino", "molecule": "CN(C)C(C#N)NC(=O)c1ccccc1", "product": "CN(C)C(C#N)NC(=O)c1[c]cccc1 + [H]", "bond_dissociation_enthalpy_kj_per_mol": 463}
{"substituent": "methoxy", "molecule": "COC(C#N)NC(=O)c1ccccc1", "product": "COC(C#N)NC(=O)c1[c]cccc1 + [H]", "bond_dissociation_enthalpy_kj_per_mol": 463}
{"substituent": "cyclopropyl", "molecule": "N#CC(NC(=O)c1ccccc1)C1CC1", "product": "N#CC(NC(=O)c1[c]cccc1)C1CC1 + [H]", "bond_dissociation_enthalpy_kj_per_mol": 464}
{"substituent": "isopropyl", "molecule": "CC(C)C(C#N)NC(=O)c1ccccc1", "product": "CC(C)C(C#N)NC(=O)c1[c]cccc1 + [H]", "bond_dissociation_enthalpy_kj_per_mol": 464}
{"substituent": "vinyl", "molecule": "C=CC(C#N)NC(=O)c1ccccc1", "product": "C=CC(C#N)NC(=O)c1[c]cccc1 + [H]", "bond_dissociation_enthalpy_kj_per_mol": 464}
{"substituent": "ethynyl", "molecule": "C#CC(C#N)NC(=O)c1ccccc1", "product": "C#CC(C#N)NC(=O)c1[c]cccc1 + [H]", "bond_dissociation_enthalpy_kj_per_mol": 464}
{"substituent": "ethyl", "molecule": "CCC(C#N)NC(=O)c1ccccc1", "product": "CCC(C#N)NC(=O)c1[c]cccc1 + [H]", "bond_dissociation_enthalpy_kj_per_mol": 464}
{"substituent": "hydroxymethyl", "molecule": "N#CC(CO)NC(=O)c1ccccc1", "product": "N#CC(CO)NC(=O)c1[c]cccc1 + [H]", "bond_dissociation_enthalpy_kj_per_mol": 464}
{"substituent": "methyl", "molecule": "CC(C#N)NC(=O)c1ccccc1", "product": "CC(C#N)NC(=O)c1[c]cccc1 + [H]", "bond_dissociation_enthalpy_kj_per_mol": 464}
{"substituent": "trifluoromethyl", "molecule": "N#CC(NC(=O)c1ccccc1)C(F)(F)F", "product": "N#CC(NC(=O)c1[c]cccc1)C(F)(F)F + [H]", "bond_dissociation_enthalpy_kj_per_mol": 464}
{"substituent": "cyano", "molecule": "N#CC(C#N)NC(=O)c1ccccc1", "product": "N#CC(C#N)NC(=O)c1[c]cccc1 + [H]", "bond_dissociation_enthalpy_kj_per_mol": 464}
{"substituent": "fluoro", "molecule": "N#CC(F)NC(=O)c1ccccc1", "product": "N#CC(F)NC(=O)c1[c]cccc1 + [H]", "bond_dissociation_enthalpy_kj_per_mol": 464}
{"substituent": "phenyl", "molecule": "N#CC(NC(=O)c1ccccc1)c1ccccc1", "product": "N#CC(NC(=O)c1[c]cccc1)c1ccccc1 + [H]", "bond_dissociation_enthalpy_kj_per_mol": 464}
{"substituent": "amino", "molecule": "N#CC(N)NC(=O)c1ccccc1", "product": "N#CC(N)NC(=O)c1[c]cccc1 + [H]", "bond_dissociation_enthalpy_kj_per_mol": 465}
{"substituent": "bromo", "molecule": "N#CC(Br)NC(=O)c1ccccc1", "product": "N#CC(Br)NC(=O)c1[c]cccc1 + [H]", "bond_dissociation_enthalpy_kj_per_mol": 465}
{"substituent": "acetoxy", "molecule": "CC(=O)OC(C#N)NC(=O)c1ccccc1", "product": "CC(=O)OC(C#N)NC(=O)c1[c]cccc1 + [H]", "bond_dissociation_enthalpy_kj_per_mol": 465}
{"substituent": "formyl", "molecule": "N#CC(C=O)NC(=O)c1ccccc1", "product": "N#CC(C=O)NC(=O)c1[c]cccc1 + [H]", "bond_dissociation_enthalpy_kj_per_mol": 466}
{"substituent": "acetamido", "molecule": "CC(=O)NC(C#N)NC(=O)c1ccccc1", "product": "CC(=O)NC(C#N)NC(=O)c1[c]cccc1 + [H]", "bond_dissociation_enthalpy_kj_per_mol": 466}
{"substituent": "acetyl", "molecule": "CC(=O)C(C#N)NC(=O)c1ccccc1", "product": "CC(=O)C(C#N)NC(=O)c1[c]cccc1 + [H]", "bond_dissociation_enthalpy_kj_per_mol": 466}
{"substituent": "mercapto", "molecule": "N#CC(S)NC(=O)c1ccccc1", "product": "N#CC(S)NC(=O)c1[c]cccc1 + [H]", "bond_dissociation_enthalpy_kj_per_mol": 466}
{"substituent": "nitro", "molecule": "N#CC(NC(=O)c1ccccc1)[N+](=O)[O-]", "product": "N#CC(NC(=O)c1[c]cccc1)[N+](=O)[O-] + [H]", "bond_dissociation_enthalpy_kj_per_mol": 466}
{"substituent": "methylthio", "molecule": "CSC(C#N)NC(=O)c1ccccc1", "product": "CSC(C#N)NC(=O)c1[c]cccc1 + [H]", "bond_dissociation_enthalpy_kj_per_mol": 466}
{"substituent": "methoxycarbonyl", "molecule": "COC(=O)C(C#N)NC(=O)c1ccccc1", "product": "COC(=O)C(C#N)NC(=O)c1[c]cccc1 + [H]", "bond_dissociation_enthalpy_kj_per_mol": 466}
{"substituent": "carboxy", "molecule": "N#CC(NC(=O)c1ccccc1)C(=O)O", "product": "N#CC(NC(=O)c1[c]cccc1)C(=O)O + [H]", "bond_dissociation_enthalpy_kj_per_mol": 466}
{"substituent": "carbamoyl", "molecule": "N#CC(NC(=O)c1ccccc1)C(N)=O", "product": "N#CC(NC(=O)c1[c]cccc1)C(N)=O + [H]", "bond_dissociation_enthalpy_kj_per_mol": 467}
{"substituent": "hydroxy", "molecule": "N#CC(O)NC(=O)c1ccccc1", "product": "N#CC(O)NC(=O)c1[c]cccc1 + [H]", "bond_dissociation_enthalpy_kj_per_mol": 467}
{"substituent": "methylsulfonyl", "molecule": "CS(=O)(=O)C(C#N)NC(=O)c1ccccc1", "product": "CS(=O)(=O)C(C#N)NC(=O)c1[c]cccc1 + [H]", "bond_dissociation_enthalpy_kj_per_mol": 468}
{"substituent": "aminomethyl", "molecule": "N#CC(CN)NC(=O)c1ccccc1", "product": "N#CC(CN)NC(=O)c1[c]cccc1 + [H]", "bond_dissociation_enthalpy_kj_per_mol": 470}

**Deprotonation enthalpy**

{"substituent": "methylsulfonyl", "molecule": "CC(C)CC(=O)CS(C)(=O)=O", "product": "CC(C)[CH-]C(=O)CS(C)(=O)=O", "deprotonation_enthalpy_kj_per_mol": 1459}
{"substituent": "hydroperoxy", "molecule": "CC(C)CC(=O)COO", "product": "CC(C)[CH-]C(=O)COO", "deprotonation_enthalpy_kj_per_mol": 1461}
{"substituent": "nitro", "molecule": "CC(C)CC(=O)C[N+](=O)[O-]", "product": "CC(C)[CH-]C(=O)C[N+](=O)[O-]", "deprotonation_enthalpy_kj_per_mol": 1461}
{"substituent": "carbamoyl", "molecule": "CC(C)CC(=O)CC(N)=O", "product": "CC(C)[CH-]C(=O)CC(N)=O", "deprotonation_enthalpy_kj_per_mol": 1463}
{"substituent": "cyano", "molecule": "CC(C)CC(=O)CC#N", "product": "CC(C)[CH-]C(=O)CC#N", "deprotonation_enthalpy_kj_per_mol": 1469}
{"substituent": "peroxycarboxy", "molecule": "CC(C)CC(=O)CC(=O)OO", "product": "CC(C)[CH-]C(=O)CC(=O)OO", "deprotonation_enthalpy_kj_per_mol": 1474}
{"substituent": "acetamido", "molecule": "CC(=O)NCC(=O)CC(C)C", "product": "CC(=O)NCC(=O)[CH-]C(C)C", "deprotonation_enthalpy_kj_per_mol": 1480}
{"substituent": "azidocarbonyl", "molecule": "CC(C)CC(=O)CC(=O)N=[N+]=[N-]", "product": "CC(C)[CH-]C(=O)CC(=O)N=[N+]=[N-]", "deprotonation_enthalpy_kj_per_mol": 1480}
{"substituent": "formyl", "molecule": "CC(C)CC(=O)CC=O", "product": "CC(C)[CH-]C(=O)CC=O", "deprotonation_enthalpy_kj_per_mol": 1481}
{"substituent": "trifluoromethyl", "molecule": "CC(C)CC(=O)CC(F)(F)F", "product": "CC(C)[CH-]C(=O)CC(F)(F)F", "deprotonation_enthalpy_kj_per_mol": 1485}
{"substituent": "hydroxymethyl", "molecule": "CC(C)CC(=O)CCO", "product": "CC(C)[CH-]C(=O)CCO", "deprotonation_enthalpy_kj_per_mol": 1485}
{"substituent": "bromo", "molecule": "CC(C)CC(=O)CBr", "product": "CC(C)[CH-]C(=O)CBr", "deprotonation_enthalpy_kj_per_mol": 1487}
{"substituent": "acetyl", "molecule": "CC(=O)CC(=O)CC(C)C", "product": "CC(=O)CC(=O)[CH-]C(C)C", "deprotonation_enthalpy_kj_per_mol": 1488}
{"substituent": "chloro", "molecule": "CC(C)CC(=O)CCl", "product": "CC(C)[CH-]C(=O)CCl", "deprotonation_enthalpy_kj_per_mol": 1489}
{"substituent": "mercapto", "molecule": "CC(C)CC(=O)CS", "product": "CC(C)[CH-]C(=O)CS", "deprotonation_enthalpy_kj_per_mol": 1490}
{"substituent": "hydroxy", "molecule": "CC(C)CC(=O)CO", "product": "CC(C)[CH-]C(=O)CO", "deprotonation_enthalpy_kj_per_mol": 1494}
{"substituent": "diazomethyl", "molecule": "CC(C)CC(=O)CC=[N+]=[N-]", "product": "CC(C)[CH-]C(=O)CC=[N+]=[N-]", "deprotonation_enthalpy_kj_per_mol": 1494}
{"substituent": "4-chlorophenyl", "molecule": "CC(C)CC(=O)Cc1ccc(Cl)cc1", "product": "CC(C)[CH-]C(=O)Cc1ccc(Cl)cc1", "deprotonation_enthalpy_kj_per_mol": 1494}
{"substituent": "4-fluorophenyl", "molecule": "CC(C)CC(=O)Cc1ccc(F)cc1", "product": "CC(C)[CH-]C(=O)Cc1ccc(F)cc1", "deprotonation_enthalpy_kj_per_mol": 1499}
{"substituent": "fluoro", "molecule": "CC(C)CC(=O)CF", "product": "CC(C)[CH-]C(=O)CF", "deprotonation_enthalpy_kj_per_mol": 1501}
{"substituent": "methoxycarbonyl", "molecule": "COC(=O)CC(=O)CC(C)C", "product": "COC(=O)CC(=O)[CH-]C(C)C", "deprotonation_enthalpy_kj_per_mol": 1501}
{"substituent": "acetoxy", "molecule": "CC(=O)OCC(=O)CC(C)C", "product": "CC(=O)OCC(=O)[CH-]C(C)C", "deprotonation_enthalpy_kj_per_mol": 1503}
{"substituent": "ethynyl", "molecule": "C#CCC(=O)CC(C)C", "product": "C#CCC(=O)[CH-]C(C)C", "deprotonation_enthalpy_kj_per_mol": 1506}
{"substituent": "benzyl", "molecule": "CC(C)CC(=O)CCc1ccccc1", "product": "CC(C)[CH-]C(=O)CCc1ccccc1", "deprotonation_enthalpy_kj_per_mol": 1508}
{"substituent": "methylthio", "molecule": "CSCC(=O)CC(C)C", "product": "CSCC(=O)[CH-]C(C)C", "deprotonation_enthalpy_kj_per_mol": 1509}
{"substituent": "phenyl", "molecule": "CC(C)CC(=O)Cc1ccccc1", "product": "CC(C)[CH-]C(=O)Cc1ccccc1", "deprotonation_enthalpy_kj_per_mol": 1510}
{"substituent": "amino", "molecule": "CC(C)CC(=O)CN", "product": "CC(C)[CH-]C(=O)CN", "deprotonation_enthalpy_kj_per_mol": 1513}
{"substituent": "aminomethyl", "molecule": "CC(C)CC(=O)CCN", "product": "CC(C)[CH-]C(=O)CCN", "deprotonation_enthalpy_kj_per_mol": 1514}
{"substituent": "methoxy", "molecule": "COCC(=O)CC(C)C", "product": "COCC(=O)[CH-]C(C)C", "deprotonation_enthalpy_kj_per_mol": 1514}
{"substituent": "allyl", "molecule": "C=CCCC(=O)CC(C)C", "product": "C=CCCC(=O)[CH-]C(C)C", "deprotonation_enthalpy_kj_per_mol": 1515}
{"substituent": "vinyl", "molecule": "C=CCC(=O)CC(C)C", "product": "C=CCC(=O)[CH-]C(C)C", "deprotonation_enthalpy_kj_per_mol": 1515}
{"substituent": "tert-butyl", "molecule": "CC(C)CC(=O)CC(C)(C)C", "product": "CC(C)[CH-]C(=O)CC(C)(C)C", "deprotonation_enthalpy_kj_per_mol": 1517}
{"substituent": "dimethylamino", "molecule": "CC(C)CC(=O)CN(C)C", "product": "CC(C)[CH-]C(=O)CN(C)C", "deprotonation_enthalpy_kj_per_mol": 1518}
{"substituent": "cyclopropyl", "molecule": "CC(C)CC(=O)CC1CC1", "product": "CC(C)[CH-]C(=O)CC1CC1", "deprotonation_enthalpy_kj_per_mol": 1522}
{"substituent": "ethyl", "molecule": "CCCC(=O)CC(C)C", "product": "CCCC(=O)[CH-]C(C)C", "deprotonation_enthalpy_kj_per_mol": 1524}
{"substituent": "methyl", "molecule": "CCC(=O)CC(C)C", "product": "CCC(=O)[CH-]C(C)C", "deprotonation_enthalpy_kj_per_mol": 1530}
{"substituent": "H", "molecule": "CC(=O)CC(C)C", "product": "CC(=O)[CH-]C(C)C", "deprotonation_enthalpy_kj_per_mol": 1532}